**Conformers, computed (isolated molecules, atoms numbered as in the SMILES, hydrogens last, ±0.004 eV)**

C=C[C@@]1(NC(=O)C2CCCOCCC2)CCN[C@H]2CCC[C@H]21

{"conformer": "1", "shape": "C1-C2-C3-N4 -121°; C2-C3-N4-C5 66°; C3-N4-C5-O6 2°; N4-C5-C7-C8 42°; C2 on C3 equatorial; N4 on C3 axial; C19 on C18 equatorial; C21 on C22 axial", "delta_e_ev": 0.000}
{"conformer": "2", "shape": "C1-C2-C3-N4 94°; C2-C3-N4-C5 -64°; C3-N4-C5-O6 -9°; N4-C5-C7-C8 68°; C2 on C3 equatorial; N4 on C3 axial; C19 on C18 equatorial; C21 on C22 axial; hydrogen bond N4-H···O11 1.93 Å", "delta_e_ev": 0.041}
{"conformer": "3", "shape": "C1-C2-C3-N4 -101°; C2-C3-N4-C5 -178°; C3-N4-C5-O6 -1°; N4-C5-C7-C8 138°; C2 on C3 axial; N4 on C3 equatorial; C19 on C18 axial; C21 on C22 equatorial", "delta_e_ev": 0.143}
{"conformer": "4", "shape": "C1-C2-C3-N4 16°; C2-C3-N4-C5 66°; C3-N4-C5-O6 -1°; N4-C5-C7-C8 120°; C2 on C3 axial; N4 on C3 equatorial; C19 on C18 axial; C21 on C22 equatorial", "delta_e_ev": 0.201}
{"conformer": "5", "shape": "C1-C2-C3-N4 27°; C2-C3-N4-C5 66°; C3-N4-C5-O6 -2°; N4-C5-C7-C8 49°; hydrogen bond N4-H···O11 1.91 Å", "delta_e_ev": 0.226}

C=C[C@@]1(N[C@@H](CCO[C@H]2CCS[C@@H](N(C)C)C2)[N+](=O)[O-])CCON1

{"conformer": "1", "shape": "C1-C2-C3-N4 117°; C2-C3-N4-C5 -67°; C3-N4-C5-C6 159°; N4-C5-C6-C7 -68°; C5-C6-C7-O8 -52°; O8 on C9 equatorial; N14 on C13 equatorial", "delta_e_ev": 0.000}
{"conformer": "2", "shape": "C1-C2-C3-N4 -30°; C2-C3-N4-C5 134°; C3-N4-C5-C6 164°; N4-C5-C6-C7 -161°; C5-C6-C7-O8 57°; O8 on C9 equatorial; N14 on C13 equatorial", "delta_e_ev": 0.004}
{"conformer": "3", "shape": "C1-C2-C3-N4 -29°; C2-C3-N4-C5 171°; C3-N4-C5-C6 156°; N4-C5-C6-C7 -58°; C5-C6-C7-O8 73°; O8 on C9 equatorial; N14 on C13 equatorial; hydrogen bond N4-H···O8 2.00 Å", "delta_e_ev": 0.095}
{"conformer": "4", "shape": "C1-C2-C3-N4 -30°; C2-C3-N4-C5 -65°; C3-N4-C5-C6 166°; N4-C5-C6-C7 -67°; C5-C6-C7-O8 -180°; O8 on C9 equatorial; N14 on C13 equatorial; hydrogen bond N24-H···O20 2.29 Å", "delta_e_ev": 0.122}